**Computed geometry (gas phase, Å, at the energy minimum)**

16
C7H8O
H -0.968 0.759 1.783
H -0.158 1.991 0.844
C 0.883 0.117 0.907
O 1.945 -0.192 1.416
C 0.484 -0.581 -0.355
H 2.439 -1.123 -1.028
C 1.474 -1.593 -0.845
H 1.125 -2.065 -1.760
C -0.658 -0.368 -1.044
H 1.643 -2.356 -0.087
H -3.514 1.894 -0.472
H -0.806 -0.955 -1.943
C 0.010 1.167 1.535
C -2.683 1.250 -0.620
C -1.724 0.530 -0.762
H 0.507 1.524 2.431

Structure: C#C/C=C(/C)C(C)=O

16
C7H8O
H 2.881 -1.109 3.216
C -0.234 -0.298 -0.066
H -0.745 2.483 -0.675
O -1.940 -0.189 -1.664
H 0.358 1.861 -1.899
H -1.693 -1.706 0.583
H -0.025 -2.120 1.031
C 1.585 -0.237 1.569
C -0.664 1.808 -1.527
C 0.786 0.339 0.543
H -0.604 -2.315 -0.637
C -1.018 0.396 -1.128
H 1.039 1.351 0.259
H -1.350 2.125 -2.306
C 2.278 -0.697 2.445
C -0.655 -1.693 0.256

Structure: C#C/C=C(\C)C(C)=O

20
C7H12S
H 1.118 0.726 -2.690
H -0.710 0.108 2.592
C 0.079 0.798 -3.011
C -0.777 0.338 -0.700
C -0.340 0.663 0.518
H -1.126 -0.673 -0.886
H -0.277 -2.151 0.516
C -0.808 1.278 -1.864
H -1.835 1.372 -2.226
H -0.725 -2.330 2.274
H 0.029 1.480 -3.858
C 1.027 -1.024 1.903
C -0.253 -0.252 1.679
H 2.149 -0.102 3.762
H -0.494 2.270 -1.537
C -0.237 -1.741 1.513
S 1.638 -1.320 3.546
H 1.780 -0.934 1.132
H -0.232 -0.188 -3.355
H -0.006 1.682 0.694

Structure: CC/C=C/[C@H]1C[C@@H]1S